Calculated electron affinities of radicals (gas phase, 298.15 K, ±0.03 eV):

| radical | anion | electron affinity (eV) |
| --- | --- | --- |
| Cc1cnc(N[NH])c(S(N)(=O)=O)c1P(C)CC=NO | Cc1cnc(N[NH-])c(S(N)(=O)=O)c1P(C)CC=NO | 1.130 |
| Cc1cnc(CC2(OC(F)(F)F)C[N]CC3CCCCC32)nc1 | Cc1cnc(CC2(OC(F)(F)F)C[N-]CC3CCCCC32)nc1 | 1.325 |
| Cc1cnc(C[N]c2ccc3c(c2)CCC3)[nH]1 | Cc1cnc(C[N-]c2ccc3c(c2)CCC3)[nH]1 | 1.934 |
| Cc1cnc(NC(=O)N([NH])c2noc(C(=O)O)n2)cc1C(F)F | Cc1cnc(NC(=O)N([NH-])c2noc(C(=O)O)n2)cc1C(F)F | 2.276 |
| Cc1cncc2cc(C(O)[C](O)S(N)(=O)=O)cc(NC(F)F)c12 | Cc1cncc2cc(C(O)[C-](O)S(N)(=O)=O)cc(NC(F)F)c12 | 2.279 |
| Cc1cnc([N]N)c(S(N)(=O)=O)c1P(C)CC=NO | Cc1cnc([N-]N)c(S(N)(=O)=O)c1P(C)CC=NO | 2.329 |
| Cc1cnc(NN)c(S(N)(=O)=O)c1P(C)CC=N[O] | Cc1cnc(NN)c(S(N)(=O)=O)c1P(C)CC=N[O-] | 2.368 |
| CC1=CN=C(CNc2ccc3c(c2)CCC3)[N]1 | Cc1cnc(CNc2ccc3c(c2)CCC3)[n-]1 | 2.754 |
| Cc1cncc([CH]C(=O)c2cccc3c2CCSCC3)n1 | Cc1cncc([CH-]C(=O)c2cccc3c2CCSCC3)n1 | 2.816 |
| Cc1cncc2cc(C(O)C(O)S(N)(=O)=O)cc([N]C(F)F)c12 | Cc1cncc2cc(C(O)C(O)S(N)(=O)=O)cc([N-]C(F)F)c12 | 2.911 |
| Cc1cnc(C([NH])=O)o1 | Cc1cnc(C([NH-])=O)o1 | 3.113 |
| Cc1cnc([N]C(=O)N(N)c2noc(C(=O)O)n2)cc1C(F)F | Cc1cnc([N-]C(=O)N(N)c2noc(C(=O)O)n2)cc1C(F)F | 3.746 |
| Cc1cnc(NN)c(S([NH])(=O)=O)c1P(C)CC=NO | Cc1cnc(NN)c(S([NH-])(=O)=O)c1P(C)CC=NO | 3.783 |
| Cc1cncc2cc(C(O)C([O])S(N)(=O)=O)cc(NC(F)F)c12 | Cc1cncc2cc(C(O)C([O-])S(N)(=O)=O)cc(NC(F)F)c12 | 4.119 |
| Cc1cncc2cc(C(O)C(O)S([NH])(=O)=O)cc(NC(F)F)c12 | Cc1cncc2cc(C(O)C(O)S([NH-])(=O)=O)cc(NC(F)F)c12 | 4.238 |